Geometry, computed (gas phase, Å, at the energy minimum):

16
C4H8N2O2
H -0.597 0.093 -2.670
H 0.138 1.719 -2.710
N -0.583 -1.360 -0.414
O -0.864 2.189 -0.449
C 0.730 -0.000 1.094
H 1.027 0.306 -2.069
H -1.434 0.085 0.875
H 0.710 -1.875 1.917
C -0.564 -0.040 0.230
H 0.820 1.022 1.458
O -1.272 -2.164 0.175
C -0.500 1.086 -0.787
H -0.014 -0.744 2.840
H 1.587 -0.201 0.450
N 0.760 -0.910 2.212
C 0.056 0.793 -2.151

Structure: CC(=O)[C@H](CN)N=O

18
C5H9NO3
H 1.637 1.579 1.992
C 1.604 0.717 1.331
H 2.552 0.622 0.811
N 0.085 -0.212 -0.407
O 2.027 -1.431 -0.387
H 0.895 -2.811 -1.754
H -2.060 -1.684 -0.342
C 0.464 0.903 0.377
H -3.052 -0.373 -1.031
H -1.056 2.161 -0.386
H 1.475 -0.185 1.927
H 0.028 2.854 0.953
C 0.894 -1.259 -0.767
C -0.239 2.036 0.303
C -2.175 -0.606 -0.434
O -1.072 -0.052 -1.152
H -2.257 -0.142 0.548
O 0.248 -2.117 -1.582

Structure: C=C(C)N(OC)C(=O)O